Proton affinities, computed (gas phase, 298.15 K, ±0.5 kcal/mol):

O=C(O)C(=O)CO

ion formed	atom	proton affinity (kcal/mol)
O=C(CO)C(O)=[OH+]	O	188.4
O=C(O)C(=[OH+])CO	O	182.3

CC(=O)OCNC(=O)c1cccc(Cl)c1

ion formed	atom	proton affinity (kcal/mol)
CC(=O)OCNC(=[OH+])c1cccc(Cl)c1	O	217.8

O=Cc1cc2ccc([N+](=O)[O-])cc2o1

ion formed	atom	proton affinity (kcal/mol)
O=[N+]([O-])c1ccc2cc(C=[OH+])oc2c1	O	195.6

COC(=O)c1ccc(C(C)=O)o1

ion formed	atom	proton affinity (kcal/mol)
COC(=O)c1ccc(C(C)=[OH+])o1	O	205.9
COC(=[OH+])c1ccc(C(C)=O)o1	O	201.3
C[OH+]C(=O)c1ccc(C(C)=O)o1	O	180.9

COC(=O)C1([N+](=O)[O-])CCOC1

ion formed	atom	proton affinity (kcal/mol)
COC(=[OH+])C1([N+](=O)[O-])CCOC1	O	195.8
COC(=O)C1([N+](=O)[O-])CC[OH+]C1	O	192.8

Nc1cccc(C=CCO)c1

ion formed	atom	proton affinity (kcal/mol)
[NH3+]c1cccc(C=CCO)c1	N	213.1

O=S(=O)(c1ccn[nH]1)C1CCCOC1

ion formed	atom	proton affinity (kcal/mol)
O=S(=O)(c1cc[nH+][nH]1)C1CCCOC1	N	212.0
O=S(=[OH+])(c1ccn[nH]1)C1CCCOC1	O	201.0

COOC1CC(S)CO1

ion formed	atom	proton affinity (kcal/mol)
CO[OH+]C1CC(S)CO1	O	197.2
COOC1CC(S)C[OH+]1	O	196.7
C[OH+]OC1CC(S)CO1	O	191.0
COOC1CC([SH2+])CO1	S	189.6